# Calculated conformers (isolated molecules, atoms numbered as in the SMILES, hydrogens last, ±0.1 kcal/mol)

## CCO[C@@]1(O[C@]2(C)CCSC[C@H]2C(C)=O)CCNC1

conformer  shape                                                                                                                                                       relative energy (kcal/mol)
1          C1-C2-O3-C4 -179°; C2-O3-C4-O5 58°; O3-C4-O5-C6 70°; C4-O5-C6-C7 96°; C11-C12-C13-C14 -130°; O5 on C6 equatorial; C7 on C6 axial; C13 on C12 equatorial     0.00
2          C1-C2-O3-C4 102°; C2-O3-C4-O5 73°; O3-C4-O5-C6 52°; C4-O5-C6-C7 35°; C11-C12-C13-C14 -129°; O5 on C6 equatorial; C7 on C6 axial; C13 on C12 equatorial      0.92
3          C1-C2-O3-C4 177°; C2-O3-C4-O5 175°; O3-C4-O5-C6 -49°; C4-O5-C6-C7 -38°; C11-C12-C13-C14 -53°; O5 on C6 axial; C7 on C6 equatorial; C13 on C12 axial         1.72
4          C1-C2-O3-C4 173°; C2-O3-C4-O5 174°; O3-C4-O5-C6 -46°; C4-O5-C6-C7 86°; C11-C12-C13-C14 -134°; O5 on C6 equatorial; C7 on C6 axial; C13 on C12 equatorial    1.84
5          C1-C2-O3-C4 -175°; C2-O3-C4-O5 -169°; O3-C4-O5-C6 -55°; C4-O5-C6-C7 -9°; C11-C12-C13-C14 -132°; O5 on C6 equatorial; C7 on C6 axial; C13 on C12 equatorial  3.31

## N[C@@]12O[C@@H](O)C[C@H]1[C@@](B(O)O)(C(=O)C=O)[C@@H](/C=N\O)N2C(F)F

conformer  shape                                                                                                                              relative energy (kcal/mol)
1          H24-N1-C2-O3 103°; O3-C4-O5-H27 -67°; C7-C8-B9-O10 143°; C8-B9-O10-H31 -178°; C8-B9-O11-H32 -177°                                  0.00
2          H24-N1-C2-O3 42°; O3-C4-O5-H27 -65°; C7-C8-B9-O10 -123°; C8-B9-O10-H31 -22°; C8-B9-O11-H32 180°; hydrogen bond O10-H···O19 2.04 Å  4.03
3          H24-N1-C2-O3 -31°; O3-C4-O5-H27 -64°; C7-C8-B9-O10 81°; C8-B9-O10-H31 180°; C8-B9-O11-H32 177°                                     8.06

## N[C@@]12O[C@@H](O)C[C@H]1[C@@](B(O)O)(C(=O)C=O)[C@H](/C=N\O)N2C(F)F

conformer  shape                                                                                                                                                             relative energy (kcal/mol)
1          H24-N1-C2-O3 -20°; O3-C4-O5-H27 -65°; C7-C8-B9-O10 47°; C8-B9-O10-H31 14°; C8-B9-O11-H32 -2°; hydrogen bond O10-H···O15 2.03 Å; hydrogen bond O11-H···O19 1.87 Å  0.00
2          H24-N1-C2-O3 -14°; O3-C4-O5-H27 -68°; C7-C8-B9-O10 133°; C8-B9-O10-H31 -176°; C8-B9-O11-H32 -12°                                                                  0.37
3          H24-N1-C2-O3 115°; O3-C4-O5-H27 -67°; C7-C8-B9-O10 155°; C8-B9-O10-H31 -179°; C8-B9-O11-H32 -177°                                                                 1.72
4          H24-N1-C2-O3 78°; O3-C4-O5-H27 -62°; C7-C8-B9-O10 142°; C8-B9-O10-H31 -175°; C8-B9-O11-H32 -178°                                                                  3.95
5          H24-N1-C2-O3 -20°; O3-C4-O5-H27 -63°; C7-C8-B9-O10 171°; C8-B9-O10-H31 -180°; C8-B9-O11-H32 -179°                                                                 6.96

## Cc1ccc(N[C@@H]([SiH3])C(=O)O)cc1

conformer  shape                                                                                                      relative energy (kcal/mol)
1          C4-C5-N6-C7 161°; C5-N6-C7-Si8 96°; N6-C7-C9-O10 -2°; C7-C9-O11-H24 179°; hydrogen bond N6-H···O10 2.18 Å  0.00
2          C4-C5-N6-C7 161°; C5-N6-C7-Si8 171°; N6-C7-C9-O10 -27°; C7-C9-O11-H24 177°                                 0.07
3          C4-C5-N6-C7 -157°; C5-N6-C7-Si8 152°; N6-C7-C9-O10 166°; C7-C9-O11-H24 4°                                  0.31
4          C4-C5-N6-C7 28°; C5-N6-C7-Si8 150°; N6-C7-C9-O10 166°; C7-C9-O11-H24 4°                                    0.32
5          C4-C5-N6-C7 -17°; C5-N6-C7-Si8 175°; N6-C7-C9-O10 149°; C7-C9-O11-H24 -179°                                0.44